Reaction enthalpies from bond strengths, calculated (isolated molecules, 298.15 K, bond dissociation enthalpies in kJ/mol, machine-learned potential, ±2 kJ/mol)

O=[N+]([O-])c1cc(Cl)n[nH]1 + Cl → ClCl + O=[N+]([O-])c1ccn[nH]1; broken Cl-C in O=[N+]([O-])c1cc(Cl)n[nH]1 415.6, Cl-H in Cl 431.1; formed Cl-Cl in ClCl 242.0, C-H in O=[N+]([O-])c1ccn[nH]1 495.4; ΔH 846.7 - 737.4 = 109.3 kJ/mol

O=[N+]([O-])c1cc([N+](=O)[O-])[nH]n1 + N → N[N+](=O)[O-] + O=[N+]([O-])c1ccn[nH]1; broken N-C in O=[N+]([O-])c1cc([N+](=O)[O-])[nH]n1 299.9, N-H in N 448.6; formed N-N in N[N+](=O)[O-] 215.4, C-H in O=[N+]([O-])c1ccn[nH]1 495.4; ΔH 748.5 - 710.8 = 37.7 kJ/mol